Calculated geometry (isolated molecules, Å, at the energy minimum)

32
C13H15NO2S
C 2.0284 0.1300 0.8224
C -5.0923 -2.5664 -0.2396
H 0.9341 -0.6423 -2.1862
H 5.8873 0.9352 1.1239
C 1.7729 2.5069 0.6943
C 1.1806 1.2440 0.7708
H -0.8280 2.0074 0.4364
C 3.1509 2.6638 0.6954
C 3.9871 1.5490 0.7626
H -4.6207 -3.4280 0.2138
H 1.1402 3.3835 0.6385
C -2.9173 -1.3492 -0.3040
C -0.2778 1.1264 0.7493
H -2.5207 -2.2841 0.0917
C -2.1781 -0.9920 -1.5921
C 3.4050 0.2782 0.8170
N 5.3730 1.6898 0.7019
H 3.5835 3.6544 0.6386
O 0.0038 -0.3988 -2.2816
H -0.4747 -0.8813 1.3913
H -6.1536 -2.6204 -0.4322
H -4.8793 -0.6189 -0.9894
S -2.7219 -0.0489 0.9748
H 4.0409 -0.5975 0.8458
H -2.5565 -1.6250 -2.4001
H 1.6093 -0.8672 0.8453
H -2.3530 0.0448 -1.8728
O -0.1808 -2.1630 -0.9160
C -4.3883 -1.4784 -0.5452
H 5.7146 2.5851 1.0076
C -0.9709 0.0228 1.0630
C -0.6975 -1.2601 -1.5251

Structure: C=C[C@@H](CC(=O)O)S/C=C/c1ccc(N)cc1

27
C11H12O3S
C -2.1409 -3.6328 -0.2597
C 1.3562 2.7270 1.6164
H 1.6521 -1.8304 0.8055
H -1.9380 -5.4037 0.9805
H -1.7212 2.1981 -2.9005
H -0.2485 3.3512 0.4187
H -3.0759 -3.6621 -0.7872
H -1.7213 2.2678 -1.0585
C 0.1743 2.1587 -1.9967
C -0.2314 -2.6948 0.2541
C -1.1576 2.2101 -1.9793
S 1.9905 0.5761 -0.7060
C 1.0635 2.1533 -0.7944
O 0.8790 2.3755 2.8255
O 2.4347 3.2366 1.4651
H 1.5588 2.6224 3.4654
H 1.8663 2.8796 -0.9321
C 0.6719 -0.5574 -0.5579
H -0.2952 1.6376 0.8212
C 0.7727 -1.6631 0.1970
C -0.2950 -3.8614 0.9579
H 0.4582 -4.2319 1.6305
C 0.3633 2.4504 0.5197
H -0.2079 -0.3746 -1.1631
O -1.3598 -2.5451 -0.4974
C -1.5423 -4.4713 0.6202
H 0.6933 2.0839 -2.9447

Structure: C=C[C@@H](CC(=O)O)S/C=C/c1ccco1

27
C11H12O3S
H -5.2525 -1.7489 2.7700
H -0.6222 -0.1218 -1.5060
H -2.9937 -2.4902 4.1156
C -4.2141 -1.7015 2.4999
H 2.7324 -0.0934 0.1516
C 2.6467 2.5293 -0.7609
H 0.6201 1.9387 -0.7282
C -0.8355 -0.4902 -0.5108
C -2.5824 -1.2130 1.1181
C -2.1113 -0.6990 -0.1417
H 1.4333 1.8623 0.8298
H 1.3790 1.4466 -2.8540
O 2.4975 3.4872 -1.4716
O 3.8577 2.1369 -0.3131
S 0.5642 -0.8418 0.4634
H -0.9535 -1.8984 2.4017
O -3.9426 -1.1895 1.2744
C 1.8267 0.1593 -0.4015
C -2.0041 -1.7421 2.2388
H 2.3198 -1.3278 -1.9251
H 1.8501 -0.0038 -3.8883
H 4.4981 2.7573 -0.6836
C -3.0704 -2.0561 3.1350
C 1.7164 0.4204 -2.9040
H -2.8864 -0.4656 -0.8592
C 1.5441 1.6489 -0.2339
C 1.9828 -0.3039 -1.8167

Structure: C=C[C@@H](CC(=O)O)S/C=C\c1ccco1